Geometry (calculated, isolated molecules, Å, at the energy minimum)

37
C10H19FNO2PS2Si
H -4.592 0.466 -1.669
C -2.695 0.649 1.002
H 0.851 2.243 -1.791
H -1.900 1.107 1.592
H -0.517 -0.492 -2.143
H -1.730 2.526 -2.411
Si -2.279 0.695 -0.816
H 1.595 0.815 -2.522
C 1.491 1.383 -1.598
C -3.655 -0.072 -1.818
C 0.945 -0.538 3.405
H 3.924 1.111 3.963
N 3.106 -0.305 2.651
H -1.246 2.955 -0.766
H -3.817 -1.111 -1.527
H 2.946 -0.593 -0.068
S 1.666 -2.055 1.173
H -0.902 -1.287 -0.609
C 3.079 0.518 3.653
C -2.020 2.466 -1.361
F -0.308 -0.917 3.499
S 1.581 0.620 4.506
H -2.939 3.041 -1.238
C 1.958 -1.025 -0.252
C 1.982 -1.927 -1.483
C 1.887 -0.919 2.500
O 2.698 -3.043 1.249
P 0.745 0.399 -0.238
H -2.812 -0.378 1.349
H -3.623 1.185 1.208
H -3.427 -0.055 -2.885
C -0.715 -0.318 -1.081
O 0.288 -2.455 1.187
H 2.467 1.753 -1.288
H 2.776 -2.666 -1.398
H 1.034 -2.449 -1.601
H 2.159 -1.328 -2.374
SMILES: C[C@@H]([P@@](C)C[Si](C)(C)C)S(=O)(=O)c1ncsc1F